# Computed heats of reaction (isolated molecules, 298.15 K, ±2 kJ/mol)

reaction	ΔH (kJ/mol)	ΔG (kJ/mol)
C=CC(C)(C)CCO + water, O = CC(C)(CCO)CCO	-26.6	21.5
C=CC(C)(C)CCO + hydrogen bromide, Br = CC(Br)C(C)(C)CCO	-79.8	-30.4